Bonds broken and formed (calculated, isolated molecules, 298.15 K, bond dissociation enthalpies in kcal/mol, machine-learned potential, ±0.5 kcal/mol):

NC(=O)N1CCCC1 + hydrogen peroxide (OO) -> O=C(O)N1CCCC1 + hydroxylamine (NO); broken C-N in NC(=O)N1CCCC1 96.2, O-O in hydrogen peroxide (OO) 50.1; formed C-O in O=C(O)N1CCCC1 108.9, N-O in hydroxylamine (NO) 63.6; ΔH 146.3 - 172.5 = -26.2 kcal/mol